Vibrations (computed, gas phase, harmonic)

**O=C(O)c1nc[nH]c1CCC[C@H]1CCCCN1, C12H19N3O2**

Vibrational wavenumbers, cm⁻¹: 27, 53, 68, 84, 102, 126, 145, 202, 216, 233, 265, 282, 344, 351, 368, 421, 434, 446, 466, 539, 544, 604, 655, 667, 697, 718, 750, 779, 797, 808, 827, 840, 847, 865, 894, 916, 926, 958, 962, 974, 990, 1012, 1049, 1072, 1087, 1093, 1123, 1141, 1157, 1158, 1169, 1202, 1224, 1225, 1258, 1280, 1292, 1300, 1316, 1331, 1335, 1360, 1372, 1378, 1386, 1393, 1395, 1402, 1407, 1410, 1420, 1468, 1486, 1490, 1491, 1493, 1496, 1498, 1507, 1510, 1537, 1648, 1816, 3004, 3017, 3018, 3025, 3036, 3037, 3042, 3043, 3073, 3078, 3079, 3084, 3088, 3092, 3118, 3264, 3318, 3467, 3669
Zero-point energy: 197.2 kcal/mol
Entropy at 298.15 K (vibrations below 60 cm^-1 counted as 60): 518.2 J/(mol K)
Rotational constants (GHz): 1.137, 0.227, 0.203

**O=C(O)c1nc[nH]c1S(=O)(=O)NCOc1sncc1OC(F)(F)F, C9H7F3N4O6S2**

Vibrational wavenumbers, cm⁻¹: 24, 28, 33, 44, 56, 66, 79, 97, 104, 127, 156, 168, 196, 206, 214, 233, 292, 305, 320, 346, 353, 370, 400, 439, 468, 490, 511, 529, 541, 561, 582, 598, 605, 624, 635, 642, 663, 671, 682, 688, 706, 734, 755, 762, 798, 804, 856, 860, 897, 910, 960, 991, 1057, 1059, 1107, 1134, 1161, 1197, 1220, 1223, 1235, 1246, 1252, 1271, 1311, 1316, 1337, 1361, 1393, 1403, 1413, 1420, 1458, 1476, 1496, 1511, 1521, 1599, 1618, 1810, 3096, 3171, 3209, 3273, 3456, 3621, 3682
Zero-point energy: 121.9 kcal/mol
Entropy at 298.15 K (vibrations below 60 cm^-1 counted as 60): 636.1 J/(mol K)
Rotational constants (GHz): 0.315, 0.204, 0.174